Calculated bond dissociation enthalpies (isolated molecules, 298.15 K, ±2 kJ/mol):

CCNC(=O)C(N)NC(C)=O

bond,radicals formed,bond dissociation enthalpy (kJ/mol)
C-N,CCNC(=O)[CH]NC(C)=O + [NH2],326
C-H,CCNC(=O)[C](N)NC(C)=O + [H],349
C-C,[CH3] + [CH2]NC(=O)C(N)NC(C)=O,349
C-C,CCN[C]=O + CC(=O)N[CH]N,363
C-C,CCNC(=O)C(N)N[C]=O + [CH3],373
C-N,CCNC(=O)[CH]N + CC([NH])=O,378
C-H,C[CH]NC(=O)C(N)NC(C)=O + [H],391
C-H,[CH2]C(=O)NC(N)C(=O)NCC + [H],411
C-N,CCNC(=O)C([NH])N + C[C]=O,412
C-N,[CH2]C + CC(=O)NC(N)C([NH])=O,421
C-H,[CH2]CNC(=O)C(N)NC(C)=O + [H],428
N-H,CCNC(=O)C([NH])NC(C)=O + [H],432
C-N,CC[NH] + CC(=O)NC(N)[C]=O,436
N-H,CC[N]C(=O)C(N)NC(C)=O + [H],466
N-H,CCNC(=O)C(N)[N]C(C)=O + [H],466

C=COC(C=C)[N+](=O)[O-]

bond,radicals formed,bond dissociation enthalpy (kJ/mol)
C-N,C=C[CH]OC=C + O=[N+][O-],184
C-O,C=C[O] + C=C[CH][N+](=O)[O-],208
C-H,C=CO[C](C=C)[N+](=O)[O-] + [H],364
C-C,C=CO[CH][N+](=O)[O-] + [CH]=C,407
C-O,[CH]=C + C=CC([O])[N+](=O)[O-],425
C-H,C=[C]OC(C=C)[N+](=O)[O-] + [H],464
C-H,C=[C]C(OC=C)[N+](=O)[O-] + [H],467
C-H,[CH]=CC(OC=C)[N+](=O)[O-] + [H],471
C-H,[CH]=COC(C=C)[N+](=O)[O-] + [H],478

CS(=O)(=O)CNC(=O)c1cccc(Cl)c1

bond,radicals formed,bond dissociation enthalpy (kJ/mol)
C-S,C[S](=O)=O + [CH2]NC(=O)c1cccc(Cl)c1,275
C-S,[CH3] + O=C(NC[S](=O)=O)c1cccc(Cl)c1,303
C-H,CS(=O)(=O)[CH]NC(=O)c1cccc(Cl)c1 + [H],389
C-Cl,CS(=O)(=O)CNC(=O)c1c[c]ccc1 + [Cl],404
C-N,CS(=O)(=O)C[NH] + O=[C]c1cccc(Cl)c1,410
C-N,[CH2]S(C)(=O)=O + [NH]C(=O)c1cccc(Cl)c1,410
C-C,CS(=O)(=O)CN[C]=O + Clc1c[c]ccc1,430
C-H,[CH2]S(=O)(=O)CNC(=O)c1cccc(Cl)c1 + [H],437
N-H,CS(=O)(=O)C[N]C(=O)c1cccc(Cl)c1 + [H],456
C-H,CS(=O)(=O)CNC(=O)c1[c]ccc(Cl)c1 + [H],468
C-H,CS(=O)(=O)CNC(=O)c1[c]c(Cl)ccc1 + [H],473
C-H,CS(=O)(=O)CNC(=O)c1c[c]cc(Cl)c1 + [H],474
C-H,CS(=O)(=O)CNC(=O)c1cc[c]c(Cl)c1 + [H],480

CCC(F)Br

bond,radicals formed,bond dissociation enthalpy (kJ/mol)
C-Br,CC[CH]F + [Br],296
C-C,[CH3] + [CH2]C(F)Br,374
C-C,[CH2]C + F[CH]Br,388
C-H,C[CH]C(F)Br + [H],407
C-H,CC[C](F)Br + [H],412
C-H,[CH2]CC(F)Br + [H],427
C-F,CC[CH]Br + [F],469